Isomers (computed, gas phase, 298.15 K):

C14H25N3OS (±1.2 kJ/mol):

| isomer | ΔH relative to the lowest isomer listed (kJ/mol) |
| --- | --- |
| O=C(NNC1CCCC1)[C@@H]1CCCC[C@@H]2NSC[C@H]21 | 0 |
| O=C(NNC1CCCC1)[C@@H]1CCCC[C@H]2NSC[C@H]21 | 2 |
| O=C(NNC1CCCC1)[C@@H]1CCCC[C@@H]2NSC[C@@H]21 | 8 |
| O=C(NNC1CCCC1)[C@@H]1CCCC[C@H]2NSC[C@@H]21 | 19 |

C8H7NO5 (±3 kJ/mol):

| isomer | ΔH relative to the lowest isomer listed (kJ/mol) |
| --- | --- |
| O=C(O)N(Oc1ccccc1)C(=O)O | 0 |
| O=C(OC[N+](=O)[O-])c1cccc(O)c1 | 187 |
| O=C(/C=C/c1ccco1)OC[N+](=O)[O-] | 294 |
| O=C(Cc1ccccc1)OO[N+](=O)[O-] | 528 |

C14H27N3O2S2 (±1.3 kJ/mol):

| isomer | ΔH relative to the lowest isomer listed (kJ/mol) |
| --- | --- |
| O=S(=O)(N[C@@H]1CCC[C@@H]2CCCN[C@H]2CN1)[C@H]1CCSC1 | 0 |
| O=S(=O)(N[C@@H]1CCC[C@@H]2CCCN[C@@H]2CN1)[C@H]1CCSC1 | 10 |
| O=S(=O)(N[C@@H]1CCC[C@@H]2CCCN[C@@H]2CN1)[C@@H]1CCSC1 | 24 |
| O=S(=O)(N[C@@H]1CCC[C@H]2CCCN[C@@H]2CN1)[C@@H]1CCSC1 | 26 |

C7H7F3O3 (±1 kJ/mol):

| isomer | ΔH relative to the lowest isomer listed (kJ/mol) |
| --- | --- |
| C=C[C@@H]1C(=O)OC[C@H]1OC(F)(F)F | 0 |
| C=C[C@@H]1C(=O)OC[C@@H]1OC(F)(F)F | 2 |

C6H6ClNO2S (±2 kJ/mol):

| isomer | ΔH relative to the lowest isomer listed (kJ/mol) |
| --- | --- |
| O=C(O)N(CCl)c1cccs1 | 0 |
| CS(=O)(=O)c1ccc(Cl)nc1 | 85 |
| CS(=O)(=O)c1cc(Cl)ccn1 | 90 |
| CS(=O)(=O)c1cncc(Cl)c1 | 96 |
| CS(=O)(=O)c1cnccc1Cl | 103 |
| COc1sc(Cl)cc1/C=N/O | 278 |

C12H12O3 (±3 kJ/mol):

| isomer | ΔH relative to the lowest isomer listed (kJ/mol) |
| --- | --- |
| Cc1ccc(CC(=C=O)CC(=O)O)cc1 | 0 |
| COC(=O)[C@@H](C=O)/C=C/c1ccccc1 | 49 |
| O=C(O)/C=C(/Oc1ccccc1)C1CC1 | 73 |
| CC(=O)/C=C/[C@@H](C=O)Oc1ccccc1 | 113 |
| COC(=O)C1=C[C@@H](Oc2ccccc2)C1 | 145 |